Computed isomers (isolated molecules, 298.15 K, ±0.011 eV)

C8H12O2

| isomer | enthalpy above the lowest of these (eV) |
| --- | --- |
| COC/C=C\[C@H]1C[C@H]1C=O | 0.093 |
| COC/C=C/[C@H]1C[C@H]1C=O | 0.052 |
| COC/C=C\[C@H]1C[C@@H]1C=O | 0.013 |
| COC/C=C/[C@H]1C[C@@H]1C=O | 0.000 |

C16H23N3O

| isomer | enthalpy above the lowest of these (eV) |
| --- | --- |
| C[C@H]1Cc2cnncc2[C@H]1O[C@@H]1CCC[C@H]2NCC[C@H]21 | 0.042 |
| C[C@H]1Cc2cnncc2[C@H]1O[C@@H]1CCC[C@@H]2NCC[C@H]12 | 0.033 |
| C[C@H]1Cc2cnncc2[C@@H]1O[C@H]1CCC[C@@H]2NCC[C@H]21 | 0.003 |
| C[C@H]1Cc2cnncc2[C@@H]1O[C@H]1CCC[C@H]2NCC[C@@H]21 | 0.000 |